Bond strengths (computed, isolated molecules, 298.15 K, some bonds left out, ±0.02 eV)

N#CCOC(=O)C(O)CN:

| bond | radicals formed | bond dissociation enthalpy (eV) |
| --- | --- | --- |
| C-C | [C]#N + [CH2]OC(=O)C(O)CN | 4.970 |
| C-O | [CH2]C#N + NCC(O)C([O])=O | 3.336 |
| C-O | N#CC[O] + NCC(O)[C]=O | 4.402 |
| C-C | N#CCO[C]=O + NC[CH]O | 3.928 |
| C-O | N#CCOC(=O)[CH]CN + hydroxyl radical ([OH]) | 3.956 |
| C-C | N#CCOC(=O)[CH]O + [CH2]N | 3.060 |
| C-N | [CH2]C(O)C(=O)OCC#N + amino radical ([NH2]) | 3.876 |
| C-H | N#C[CH]OC(=O)C(O)CN + hydrogen atom ([H]) | 3.950 |
| C-H | N#CCOC(=O)[C](O)CN + hydrogen atom ([H]) | 3.718 |
| O-H | N#CCOC(=O)C([O])CN + hydrogen atom ([H]) | 4.783 |
| C-H | N#CCOC(=O)C(O)[CH]N + hydrogen atom ([H]) | 4.035 |
| N-H | N#CCOC(=O)C(O)C[NH] + hydrogen atom ([H]) | 4.421 |

N#CCOC(=O)C(O)Cc1ccccc1:

| bond | radicals formed | bond dissociation enthalpy (eV) |
| --- | --- | --- |
| C-C | [C]#N + [CH2]OC(=O)C(O)Cc1ccccc1 | 4.967 |
| C-O | [CH2]C#N + [O]C(=O)C(O)Cc1ccccc1 | 3.403 |
| C-O | N#CC[O] + O=[C]C(O)Cc1ccccc1 | 4.424 |
| C-C | N#CCO[C]=O + O[CH]Cc1ccccc1 | 4.012 |
| C-O | N#CCOC(=O)[CH]Cc1ccccc1 + hydroxyl radical ([OH]) | 3.941 |
| C-C | N#CCOC(=O)[CH]O + benzyl radical ([CH2]c1ccccc1) | 2.813 |
| C-C | [CH2]C(O)C(=O)OCC#N + phenyl radical ([c]1ccccc1) | 4.581 |
| C-H | N#C[CH]OC(=O)C(O)Cc1ccccc1 + hydrogen atom ([H]) | 3.957 |
| C-H | N#CCOC(=O)[C](O)Cc1ccccc1 + hydrogen atom ([H]) | 3.610 |
| O-H | N#CCOC(=O)C([O])Cc1ccccc1 + hydrogen atom ([H]) | 4.786 |
| C-H | N#CCOC(=O)C(O)[CH]c1ccccc1 + hydrogen atom ([H]) | 3.958 |
| C-H | N#CCOC(=O)C(O)Cc1[c]cccc1 + hydrogen atom ([H]) | 4.885 |
| C-H | N#CCOC(=O)C(O)Cc1c[c]ccc1 + hydrogen atom ([H]) | 4.887 |
| C-H | N#CCOC(=O)C(O)Cc1cc[c]cc1 + hydrogen atom ([H]) | 4.899 |

N#CCOC(=O)C(O)Cl:

| bond | radicals formed | bond dissociation enthalpy (eV) |
| --- | --- | --- |
| C-C | [C]#N + [CH2]OC(=O)C(O)Cl | 4.921 |
| C-O | N#CC[O] + O=[C]C(O)Cl | 4.384 |
| C-C | N#CCO[C]=O + O[CH]Cl | 3.832 |
| C-O | N#CCOC(=O)[CH]Cl + hydroxyl radical ([OH]) | 3.892 |
| C-Cl | N#CCOC(=O)[CH]O + chlorine atom ([Cl]) | 2.957 |
| C-H | N#C[CH]OC(=O)C(O)Cl + hydrogen atom ([H]) | 3.975 |
| C-H | N#CCOC(=O)[C](O)Cl + hydrogen atom ([H]) | 3.833 |
| O-H | N#CCOC(=O)C([O])Cl + hydrogen atom ([H]) | 4.828 |

N#CCOC(=O)C(O)F:

| bond | radicals formed | bond dissociation enthalpy (eV) |
| --- | --- | --- |
| C-C | [C]#N + [CH2]OC(=O)C(O)F | 4.919 |
| C-O | N#CC[O] + O=[C]C(O)F | 4.364 |
| C-C | N#CCO[C]=O + O[CH]F | 3.941 |
| C-O | N#CCOC(=O)[CH]F + hydroxyl radical ([OH]) | 4.195 |
| C-F | N#CCOC(=O)[CH]O + fluorine atom ([F]) | 4.382 |
| C-H | N#C[CH]OC(=O)C(O)F + hydrogen atom ([H]) | 3.979 |
| C-H | N#CCOC(=O)[C](O)F + hydrogen atom ([H]) | 3.921 |
| O-H | N#CCOC(=O)C([O])F + hydrogen atom ([H]) | 4.741 |

N#CCOC(=O)C(O)O:

| bond | radicals formed | bond dissociation enthalpy (eV) |
| --- | --- | --- |
| C-C | [C]#N + [CH2]OC(=O)C(O)O | 4.934 |
| C-O | N#CC[O] + O=[C]C(O)O | 4.360 |
| C-C | N#CCO[C]=O + O[CH]O | 3.970 |
| C-O | N#CCOC(=O)[CH]O + hydroxyl radical ([OH]) | 3.643 |
| C-H | N#C[CH]OC(=O)C(O)O + hydrogen atom ([H]) | 3.958 |
| C-H | N#CCOC(=O)[C](O)O + hydrogen atom ([H]) | 3.601 |
| O-H | N#CCOC(=O)C([O])O + hydrogen atom ([H]) | 4.674 |

N#CCOC(=O)C(O)[N+](=O)[O-]:

| bond | radicals formed | bond dissociation enthalpy (eV) |
| --- | --- | --- |
| C-C | [C]#N + [CH2]OC(=O)C(O)[N+](=O)[O-] | 4.910 |
| C-O | [CH2]C#N + [O]C(=O)C(O)[N+](=O)[O-] | 3.442 |
| C-O | N#CC[O] + O=[C]C(O)[N+](=O)[O-] | 4.349 |
| C-C | N#CCO[C]=O + O=[N+]([O-])[CH]O | 3.303 |
| C-O | N#CCOC(=O)[CH][N+](=O)[O-] + hydroxyl radical ([OH]) | 4.174 |
| C-H | N#C[CH]OC(=O)C(O)[N+](=O)[O-] + hydrogen atom ([H]) | 4.007 |
| C-H | N#CCOC(=O)[C](O)[N+](=O)[O-] + hydrogen atom ([H]) | 4.053 |
| O-H | N#CCOC(=O)C([O])[N+](=O)[O-] + hydrogen atom ([H]) | 4.853 |
| C-N | N#CCOC(=O)[CH]O + O=[N+][O-] | 1.800 |